# Calculated tautomers (gas phase, 298.15 K, ±1.5 to 4 kJ/mol)

{"tautomer_a": "Oc1cc2ccc(Br)cc2o1", "tautomer_b": "O=C1Cc2ccc(Br)cc2O1", "delta_h_a_to_b_kj_per_mol": -56, "delta_g_a_to_b_kj_per_mol": -55}
{"tautomer_a": "C=Cc1cc(SC)n[nH]1", "tautomer_b": "C=Cc1cc(SC)[nH]n1", "delta_h_a_to_b_kj_per_mol": 0, "delta_g_a_to_b_kj_per_mol": 0}
{"tautomer_a": "C=Cc1cc(SC)n[nH]1", "tautomer_b": "CC=C1C=C(SC)N=N1", "delta_h_a_to_b_kj_per_mol": 78, "delta_g_a_to_b_kj_per_mol": 77}
{"tautomer_a": "CC(=O)CNC(=O)NCC(C)C", "tautomer_b": "CC(O)=CNC(=O)NCC(C)C", "delta_h_a_to_b_kj_per_mol": 35, "delta_g_a_to_b_kj_per_mol": 41}
{"tautomer_a": "CC(=O)CNC(=O)NCC(C)C", "tautomer_b": "C=C(O)CN=C(O)NCC(C)C", "delta_h_a_to_b_kj_per_mol": 118, "delta_g_a_to_b_kj_per_mol": 125}
{"tautomer_a": "CC(=O)CNC(=O)NCC(C)C", "tautomer_b": "C=C(O)CNC(O)=NCC(C)C", "delta_h_a_to_b_kj_per_mol": 114, "delta_g_a_to_b_kj_per_mol": 123}
{"tautomer_a": "CC(=O)CNC(=O)NCC(C)C", "tautomer_b": "CC(=O)CNC(O)=NCC(C)C", "delta_h_a_to_b_kj_per_mol": 71, "delta_g_a_to_b_kj_per_mol": 72}
{"tautomer_a": "Nc1nnc(S(=O)(=O)C2CCCOC2)c(OC(F)(F)F)n1", "tautomer_b": "N=c1nnc(S(=O)(=O)C2CCCOC2)c(OC(F)(F)F)[nH]1", "delta_h_a_to_b_kj_per_mol": 117, "delta_g_a_to_b_kj_per_mol": 120}
{"tautomer_a": "Nc1nnc(S(=O)(=O)C2CCCOC2)c(OC(F)(F)F)n1", "tautomer_b": "N=c1nc(OC(F)(F)F)c(S(=O)(=O)C2CCCOC2)n[nH]1", "delta_h_a_to_b_kj_per_mol": 45, "delta_g_a_to_b_kj_per_mol": 47}
{"tautomer_a": "COC(=O)CS(C)(=O)=O", "tautomer_b": "COC(O)=CS(C)(=O)=O", "delta_h_a_to_b_kj_per_mol": 64, "delta_g_a_to_b_kj_per_mol": 66}
{"tautomer_a": "CCc1nc(C(C)=O)c[nH]1", "tautomer_b": "CCC1=NC(=C(C)O)C=N1", "delta_h_a_to_b_kj_per_mol": 53, "delta_g_a_to_b_kj_per_mol": 56}
{"tautomer_a": "CCc1nc(C(C)=O)c[nH]1", "tautomer_b": "C=C(O)c1c[nH]c(CC)n1", "delta_h_a_to_b_kj_per_mol": 46, "delta_g_a_to_b_kj_per_mol": 49}
{"tautomer_a": "CCc1nc(C(C)=O)c[nH]1", "tautomer_b": "C=C(O)C1=CNC(=CC)N1", "delta_h_a_to_b_kj_per_mol": 166, "delta_g_a_to_b_kj_per_mol": 166}
{"tautomer_a": "C#Cc1cccc(NC(=O)CCO)c1", "tautomer_b": "C#Cc1cccc(NC(O)=CCO)c1", "delta_h_a_to_b_kj_per_mol": 98, "delta_g_a_to_b_kj_per_mol": 98}
{"tautomer_a": "C#Cc1cccc(NC(=O)CCO)c1", "tautomer_b": "C#Cc1cccc(N=C(O)CCO)c1", "delta_h_a_to_b_kj_per_mol": 44, "delta_g_a_to_b_kj_per_mol": 45}
{"tautomer_a": "COC(=O)CNS(=O)(=O)c1cccc(C(C)C)c1", "tautomer_b": "COC(O)=CNS(=O)(=O)c1cccc(C(C)C)c1", "delta_h_a_to_b_kj_per_mol": 113, "delta_g_a_to_b_kj_per_mol": 112}
{"tautomer_a": "O=Cc1cc2ccc(O)cc2o1", "tautomer_b": "O=Cc1cc2c(o1)=CC(=O)CC=2", "delta_h_a_to_b_kj_per_mol": 91, "delta_g_a_to_b_kj_per_mol": 88}
{"tautomer_a": "O=Cc1cc2ccc(O)cc2o1", "tautomer_b": "O=C1C=Cc2cc(=CO)oc2=C1", "delta_h_a_to_b_kj_per_mol": 76, "delta_g_a_to_b_kj_per_mol": 76}
{"tautomer_a": "O=Cc1cc2ccc(O)cc2o1", "tautomer_b": "O=Cc1cc2c(o1)CC(=O)C=C2", "delta_h_a_to_b_kj_per_mol": 56, "delta_g_a_to_b_kj_per_mol": 53}
{"tautomer_a": "O=Cc1cc2ccc(O)cc2o1", "tautomer_b": "O=CC1C=C2C=CC(=O)C=C2O1", "delta_h_a_to_b_kj_per_mol": 88, "delta_g_a_to_b_kj_per_mol": 85}
{"tautomer_a": "C=CCC(=O)NCF", "tautomer_b": "C=CCC(O)=NCF", "delta_h_a_to_b_kj_per_mol": 55, "delta_g_a_to_b_kj_per_mol": 56}
{"tautomer_a": "C=CCC(=O)NCF", "tautomer_b": "C=CC=C(O)NCF", "delta_h_a_to_b_kj_per_mol": 73, "delta_g_a_to_b_kj_per_mol": 75}
{"tautomer_a": "COCOC(=O)CC(F)(F)F", "tautomer_b": "COCOC(O)=CC(F)(F)F", "delta_h_a_to_b_kj_per_mol": 89, "delta_g_a_to_b_kj_per_mol": 90}
{"tautomer_a": "C=COCC(=C)CC(=O)O", "tautomer_b": "C=COCC(=C)C=C(O)O", "delta_h_a_to_b_kj_per_mol": 78, "delta_g_a_to_b_kj_per_mol": 83}